Enthalpies of isomers (computed, isolated molecules, 298.15 K)

C15H18O2 (±1.1 kJ/mol):

| isomer | relative enthalpy (kJ/mol) |
| --- | --- |
| C=C(CO/C=C\CC(C)=O)c1ccc(C)cc1 | 0.0 |
| C=C(CO/C=C/CC(C)=O)c1ccc(C)cc1 | 5.0 |

C7H9Br (±0.8 kJ/mol):

| isomer | relative enthalpy (kJ/mol) |
| --- | --- |
| C#C[C@@H]1CC[C@@H](Br)C1 | 0.0 |
| C#C[C@@H]1CC[C@H](Br)C1 | 4.5 |

C5H12FNSi (±0.8 kJ/mol):

| isomer | relative enthalpy (kJ/mol) |
| --- | --- |
| C[Si](C)(C)[C@@H]1C[N@]1F | 0.0 |
| C[Si](C)(C)[C@@H]1C[N@@]1F | 1.4 |

C5H6O2S (±1.5 kJ/mol):

| isomer | relative enthalpy (kJ/mol) |
| --- | --- |
| OCc1ccc(O)s1 | 0.0 |
| OCc1cocc1S | 30.5 |
| CSc1cocc1O | 45.0 |

C3H3N3O (±1.4 kJ/mol):

| isomer | relative enthalpy (kJ/mol) |
| --- | --- |
| O=Cc1nc[nH]n1 | 0.0 |
| O=Cc1cnn[nH]1 | 59.4 |

C10H12O3 (±1 kJ/mol):

| isomer | relative enthalpy (kJ/mol) |
| --- | --- |
| CC#C/C=C/C(=O)OCCC(C)=O | 0.0 |
| CC#C/C=C\C(=O)OCCC(C)=O | 4.7 |